Vibrations (computed, isolated molecules, harmonic)

**CCC(=O)CCC#N, C6H9NO**

Frequencies (harmonic, cm-1): 37, 64, 80, 106, 210, 212, 291, 365, 374, 466, 526, 654, 712, 805, 837, 953, 975, 1004, 1033, 1100, 1106, 1146, 1197, 1289, 1299, 1327, 1382, 1414, 1425, 1459, 1471, 1480, 1502, 1509, 1776, 2299, 3032, 3051, 3058, 3066, 3086, 3090, 3132, 3137, 3141
Zero-point energy: 369 kJ/mol
Entropy at 298.15 K (vibrations below 60 cm^-1 counted as 60): 400.1 J/(mol K)
Rotational constants (GHz): 7.731, 0.802, 0.739

**CCC(=O)CNC(C)=O, C6H11NO2**

Frequencies (harmonic, cm-1): 25, 34, 48, 71, 107, 175, 211, 232, 281, 350, 452, 477, 494, 624, 643, 659, 746, 834, 931, 985, 1002, 1019, 1058, 1062, 1118, 1147, 1193, 1241, 1266, 1302, 1365, 1402, 1416, 1426, 1463, 1482, 1487, 1499, 1503, 1509, 1549, 1739, 1775, 3030, 3038, 3058, 3059, 3060, 3072, 3138, 3140, 3147, 3148, 3630
Zero-point energy: 442 kJ/mol
Entropy at 298.15 K (vibrations below 60 cm^-1 counted as 60): 437.2 J/(mol K)
Rotational constants (GHz): 4.998, 0.667, 0.597